Distorted molecules: calculated forces (kcal/mol/Å, ±0.2) and positions (Å); atoms in the order of the SMILES, hydrogens last

**CC(=O)Cc1ccnc(OC(C)=O)n1**

Energy above the relaxed shape: 44.1 kcal/mol

atom Fx Fy Fz x y z
C1 -39.1 -178.2 -131.6 0.563 1.997 -1.844
C2 74.0 -20.6 22.4 -0.900 1.522 -2.279
O3 -21.5 10.9 -7.5 -1.748 2.283 -2.617
C4 -71.6 56.6 1.8 -1.111 -0.026 -2.182
C5 -10.7 -7.8 -52.7 -1.301 -0.357 -0.735
C6 -2.9 -4.6 52.3 -2.506 -0.291 -0.088
C7 -97.0 39.0 -69.5 -2.488 -0.658 1.302
N8 82.4 -14.1 34.5 -1.427 -1.013 1.893
C9 28.4 -21.1 -15.8 -0.319 -0.995 1.150
O10 -49.4 -1.9 -29.7 0.858 -1.375 1.849
C11 5.2 -81.5 50.2 1.869 -0.465 1.830
C12 23.1 54.7 -46.4 3.043 -1.166 2.483
O13 5.7 69.6 -26.6 1.727 0.633 1.481
N14 27.1 -8.9 96.2 -0.193 -0.797 -0.197
H15 11.6 173.0 -1.1 0.576 2.934 -1.919
H16 24.6 -29.9 82.6 0.816 1.514 -1.009
H17 -32.9 27.9 38.3 1.269 1.502 -2.681
H18 4.0 -8.4 0.8 -2.060 -0.136 -2.720
H19 34.3 -18.9 -12.5 -0.363 -0.587 -2.633
H20 -7.3 3.2 -6.7 -3.404 0.049 -0.550
H21 27.2 -8.0 -9.3 -3.460 -0.577 1.863
H22 8.0 19.8 12.5 3.835 -0.454 2.563
H23 -21.5 -20.4 41.3 2.912 -1.639 3.388
H24 -1.5 -30.3 -23.4 3.511 -1.827 1.809

Bond to hydrogen, length, relaxed length, force on H away from its neighbour:
C1–H15 0.940 1.086 172.7
C1–H16 0.997 1.091 89.9
C1–H17 1.202 1.091 -57.5
C4–H18 1.096 1.087 -3.0
C4–H19 1.038 1.088 40.4
C6–H20 1.066 1.080 10.1
C7–H21 1.125 1.082 -28.7
C12–H22 1.068 1.084 20.1
C12–H23 1.030 1.088 48.4
C12–H24 1.054 1.087 33.3

**COC(=O)CO[SiH2]C(=O)O**

Energy above the relaxed shape: 10.6 kcal/mol

atom Fx Fy Fz x y z
C1 32.7 0.7 -40.2 0.812 2.782 0.949
O2 5.9 -13.4 -6.8 1.461 1.587 0.474
C3 136.2 -1.4 36.8 0.662 0.720 -0.195
O4 -151.9 23.7 -28.1 -0.446 0.898 -0.394
C5 34.2 -8.2 23.2 1.383 -0.509 -0.625
O6 -36.5 -10.4 -11.5 0.635 -1.338 -1.419
Si7 31.6 -1.3 4.0 -1.028 -1.570 -1.424
C8 -50.5 -12.2 50.3 -1.710 -1.648 0.350
O9 36.8 7.7 -26.6 -2.906 -1.760 0.637
O10 35.5 7.7 -47.5 -0.820 -1.684 1.389
H11 -31.5 -3.0 27.9 0.040 2.492 1.580
H12 -5.4 1.2 2.7 1.608 3.333 1.438
H13 -0.9 0.7 8.8 0.435 3.329 0.078
H14 0.9 1.6 -3.8 2.293 -0.217 -1.145
H15 -7.0 7.0 -9.5 1.731 -1.038 0.292
H16 -3.9 3.3 -1.0 -1.121 -2.948 -1.940
H17 -1.6 -0.7 -0.2 -1.801 -0.612 -2.209
H18 -24.5 -2.9 21.5 -1.267 -1.716 2.215

Bond to hydrogen, length, relaxed length, force on H away from its neighbour:
C1–H11 1.038 1.085 41.2
C1–H12 1.085 1.083 -2.1
C1–H13 1.095 1.087 -6.3
C5–H14 1.088 1.088 3.0
C5–H15 1.114 1.091 -13.3
Si7–H16 1.474 1.472 -2.5
Si7–H17 1.460 1.465 0.5
O10–H18 0.940 0.968 30.7

**C/N=C\CC(=O)OC**

Energy above the relaxed shape: 32.9 kcal/mol

atom Fx Fy Fz x y z
C1 -18.4 6.2 111.8 -0.340 -2.945 0.896
N2 40.6 -1.5 -37.4 0.726 -2.604 0.111
C3 -6.2 24.4 -15.3 0.853 -1.399 -0.228
C4 -24.4 -65.5 -137.5 -0.081 -0.240 0.172
C5 -105.4 38.9 102.5 0.337 0.990 -0.518
O6 91.7 12.9 -79.9 1.213 1.199 -1.218
O7 17.6 -77.3 6.6 -0.530 2.037 -0.078
C8 -101.4 50.3 -59.2 -0.172 3.253 -0.564
H9 -17.5 -9.5 -50.4 -0.151 -2.535 2.011
H10 -16.7 17.4 -6.6 -1.307 -2.660 0.548
H11 6.2 -30.2 -5.3 -0.424 -3.977 1.108
H12 3.6 1.9 6.7 1.624 -1.158 -0.957
H13 43.4 10.7 34.4 -1.133 -0.491 -0.335
H14 -15.3 15.0 92.1 -0.141 -0.196 1.163
H15 37.5 -16.4 -15.1 -1.018 3.943 -0.188
H16 66.7 21.5 28.7 0.747 3.584 -0.303
H17 -2.0 1.1 24.0 -0.195 3.266 -1.694

Bond to hydrogen, length, relaxed length, force on H away from its neighbour:
C1–H9 1.203 1.093 -52.7
C1–H10 1.066 1.093 21.9
C1–H11 1.057 1.085 27.9
C3–H12 1.088 1.084 -1.5
C4–H13 1.194 1.094 -55.1
C4–H14 0.994 1.091 93.4
C8–H15 1.155 1.084 -42.2
C8–H16 1.011 1.087 75.1
C8–H17 1.130 1.086 -23.9